# Geometry, calculated (isolated molecules, Å, at the energy minimum)

25
C8H11NO5
H -3.375 -2.749 2.000
H -4.893 -1.806 2.029
C 2.805 0.228 -2.286
H 0.919 1.036 -2.012
O -0.500 1.422 -0.304
H -3.884 -1.855 0.556
C -1.947 -0.571 1.771
O -1.362 -1.371 1.083
H 1.685 -0.724 0.065
H -1.861 1.541 1.960
H 2.789 -0.406 -4.309
O 1.069 0.697 2.627
H -1.355 0.665 3.418
C -3.883 -1.858 1.642
C 2.763 0.533 -3.762
C 1.635 0.344 -0.166
N 1.709 0.595 -1.575
H 1.880 1.096 -4.056
H 2.463 0.804 0.377
C 0.123 0.731 1.879
C -1.313 0.676 2.332
C 0.341 0.874 0.372
O 3.758 -0.316 -1.756
O -3.223 -0.682 2.137
H 3.656 1.095 -4.022

Structure: COC(=O)CC(=O)C(=O)CNC(C)=O

32
C10H18N2O2
H 2.675 0.102 2.848
H -0.363 -1.728 -4.885
C 1.783 -0.055 3.451
H 0.944 -1.224 -2.899
H -0.386 0.622 -5.234
H 1.335 2.060 3.531
C -0.101 -0.284 0.355
C -0.519 1.038 -3.097
H -1.100 1.925 -2.854
H 0.470 -1.531 2.484
H 1.006 0.825 -0.922
C -0.604 -0.035 -2.017
H 1.988 -0.846 4.173
C -0.624 0.212 3.272
C -0.137 -1.291 -2.751
H -2.020 0.595 -4.611
O -1.019 -1.044 0.578
O 0.814 0.094 1.275
H -1.402 -0.501 3.528
H -0.352 -2.202 -2.197
C 0.591 -0.456 2.588
H -1.867 -1.630 -3.992
N 0.145 0.316 -0.833
H 0.526 1.345 -3.199
C -0.874 -1.192 -4.088
H -1.051 0.935 2.577
C 1.275 1.188 4.184
C -0.991 0.328 -4.379
N -0.134 0.913 4.466
H 1.816 1.411 5.101
H -1.640 -0.175 -1.708
H -0.184 0.283 5.257

Structure: O=C(NC1CCCC1)O[C@H]1CCNC1

30
C11H16N2O
H -2.151 0.206 -3.317
H 3.673 -2.130 2.919
C 2.057 -1.283 1.787
H -3.856 2.538 0.692
O -2.130 2.987 -1.253
N -1.592 0.839 -0.810
C 0.261 -1.817 0.251
H 2.157 -2.013 3.806
H 0.661 -0.642 -2.804
H -0.766 -1.402 -2.115
N -1.413 0.895 -3.239
H 0.545 -2.754 2.161
H 2.238 0.593 -1.043
H -2.980 1.119 1.307
H -2.304 2.747 1.493
C -0.723 0.733 -1.983
C 2.516 -0.342 0.862
C 2.790 -1.510 3.078
H -1.850 1.808 -3.248
H 0.015 1.536 -1.922
C -0.019 -0.620 -1.954
C 1.860 -0.143 -0.344
C 0.718 -0.878 -0.669
C -2.172 2.028 -0.497
H -0.617 -2.408 0.017
C 0.920 -2.016 1.463
H 3.124 -0.568 3.510
H 3.399 0.241 1.092
C -2.875 2.093 0.836
H -1.484 0.160 -0.075

Structure: CC(=O)N[C@H](N)Cc1ccc(C)cc1

40
C13H16N4O3S3Si
N -2.850 1.611 -3.175
C -2.130 1.431 2.324
S -1.108 0.783 -1.466
H 3.789 -2.742 -0.725
O -3.642 1.640 -1.018
S -0.921 2.352 3.201
N -1.738 1.286 -3.896
H 4.167 1.489 -1.422
H 0.115 -3.071 2.812
C 0.494 0.428 -3.768
H -4.687 -0.476 0.095
H -0.995 1.621 4.322
H 3.060 -2.547 -2.323
H -4.113 -1.317 2.376
H -1.217 -1.079 3.965
S -2.327 -0.446 4.380
C -2.479 1.913 1.060
H 2.038 -2.847 -0.910
C 2.932 -2.332 -1.262
O 1.426 0.077 -1.787
C -2.720 0.243 2.792
C -3.988 0.048 0.729
C -3.369 1.200 0.276
O -0.065 -2.226 2.393
N 1.231 -1.800 2.015
H 2.351 0.978 0.913
H 3.257 -0.457 1.397
Si 2.791 -0.508 -0.989
N 1.566 0.040 -3.182
H 5.172 0.107 -0.973
C -2.667 1.393 -1.908
C 4.296 0.414 -1.547
C -3.660 -0.413 1.996
H 0.193 -0.287 1.101
C 2.408 -0.107 0.805
H -2.039 2.824 0.677
C 1.162 -0.730 1.326
H 4.493 0.217 -2.601
C -0.754 0.843 -3.156
H 0.529 0.446 -4.849

Structure: C[Si](C)(C/C=N/O)O/N=C\c1nnc(Oc2ccc(S)c(S)c2)s1